Distorted molecules, calculated positions (Å), relaxed positions (Å), forces (eV/Å, ±0.009) and work on the way back, half of force times distance (eV). Atoms in the order of the SMILES, hydrogens last

# C[C@](O)(C#N)C(N)=O

atom x y z x0 y0 z0 Fx Fy Fz work
C1 0.485 -1.146 -0.951 0.541 -1.161 -0.869 2.342 0.040 1.820 0.140
C2 -0.447 -0.298 -0.019 -0.444 -0.446 0.058 3.059 -5.413 4.118 0.564
O3 -1.034 -1.267 0.872 -1.051 -1.353 0.931 -0.394 -0.203 0.189 0.018
C4 -1.450 0.195 -0.754 -1.477 0.233 -0.752 -6.651 5.652 -6.674 0.191
N5 -2.152 0.782 -1.552 -2.211 0.822 -1.424 2.842 -2.631 3.525 0.089
C6 0.330 0.662 0.918 0.319 0.598 0.904 0.346 -3.775 2.862 0.099
N7 0.576 1.769 0.298 0.667 1.744 0.289 2.187 1.841 2.718 0.064
O8 0.691 0.239 2.097 0.620 0.305 2.044 -1.342 2.217 -4.593 0.243
H9 0.088 -2.094 -1.370 0.014 -1.953 -1.393 -0.511 1.272 -0.074 0.109
H10 1.284 -1.561 -0.235 1.330 -1.597 -0.259 -0.895 0.813 -0.941 -0.024
H11 0.994 -0.441 -1.631 0.976 -0.473 -1.592 -0.280 -0.768 -0.238 0.010
H12 -0.693 -1.104 1.770 -0.633 -1.187 1.791 0.180 0.176 -0.464 -0.007
H13 1.128 2.426 0.832 1.131 2.445 0.838 -0.115 0.315 -0.519 0.001
H14 0.227 1.976 -0.579 0.220 2.021 -0.567 -0.771 0.467 -1.730 0.003

Sum of the work: 1.500 eV. Energy above the relaxed shape: 1.482 eV

# O=C=C(CC(=O)O)OC(F)(F)F

atom x y z x0 y0 z0 Fx Fy Fz work
O1 -0.743 2.057 2.824 -0.675 1.872 2.537 2.074 -5.673 -8.820 1.861
C2 -0.446 1.259 1.580 -0.446 1.259 1.580 -2.033 5.307 8.351 0.000
C3 -0.221 0.536 0.495 -0.221 0.536 0.495 0.163 0.573 0.405 0.000
C4 -0.103 -0.945 0.503 -0.103 -0.945 0.503 -0.073 -0.228 -0.022 0.000
C5 1.335 -1.413 0.406 1.335 -1.413 0.406 0.205 0.011 -0.032 0.000
O6 2.304 -0.757 0.667 2.304 -0.757 0.667 -0.128 -0.004 -0.023 0.000
O7 1.390 -2.698 0.008 1.390 -2.698 0.008 -0.120 0.096 0.032 0.000
O8 0.119 1.228 -0.675 0.119 1.228 -0.675 -0.018 -0.258 0.183 0.000
C9 -0.940 1.560 -1.453 -0.940 1.560 -1.453 -0.257 0.251 -0.188 0.000
F10 -1.668 0.497 -1.797 -1.668 0.497 -1.797 0.056 -0.018 0.042 0.000
F11 -0.470 2.123 -2.546 -0.470 2.123 -2.546 0.020 -0.066 0.098 0.000
F12 -1.758 2.416 -0.846 -1.758 2.416 -0.846 0.088 -0.086 -0.033 0.000
H13 -0.511 -1.349 1.431 -0.511 -1.349 1.431 -0.005 0.039 0.014 0.000
H14 -0.680 -1.385 -0.309 -0.680 -1.385 -0.309 -0.003 0.056 -0.012 0.000
H15 2.323 -2.945 -0.002 2.323 -2.945 -0.002 0.032 -0.001 0.007 0.000

Sum of the work: 1.861 eV. Energy above the relaxed shape: 2.822 eV

# CC(=O)O[C@H](CC=O)CCCl

atom x y z x0 y0 z0 Fx Fy Fz work
C1 -0.941 0.772 2.977 -0.950 0.787 3.026 1.017 1.422 2.550 0.069
C2 -0.138 1.016 1.776 -0.147 0.948 1.773 -5.801 -7.660 -0.258 0.287
O3 0.683 1.746 1.613 0.712 1.772 1.590 6.558 6.483 -1.384 0.195
O4 -0.454 -0.001 0.800 -0.511 0.036 0.848 -1.745 1.455 2.280 0.131
C5 0.186 0.094 -0.417 0.216 0.070 -0.401 3.245 -0.957 0.488 0.064
C6 -0.249 1.247 -1.281 -0.309 1.200 -1.264 -3.715 -0.965 2.634 0.157
C7 0.537 1.457 -2.411 0.561 1.494 -2.453 3.612 2.821 -5.526 0.212
O8 1.604 0.915 -2.711 1.592 0.919 -2.701 -1.776 0.280 0.842 0.015
C9 0.023 -1.332 -1.028 0.017 -1.291 -1.037 1.266 2.268 0.845 0.039
C10 0.776 -2.390 -0.244 0.678 -2.386 -0.228 -9.774 0.212 2.675 0.501
Cl11 0.396 -3.923 -0.901 0.392 -3.983 -0.975 -0.097 -1.879 -0.891 0.090
H12 -0.642 1.516 3.784 -0.622 1.514 3.760 -0.161 -0.928 -1.083 0.012
H13 -0.819 -0.212 3.393 -0.830 -0.221 3.414 0.164 -0.466 -0.169 -0.001
H14 -1.958 0.938 2.824 -2.006 0.929 2.804 -1.726 0.092 -0.559 0.047
H15 1.262 0.302 -0.127 1.268 0.247 -0.180 -0.726 -0.419 -0.870 0.032
H16 -0.380 2.171 -0.679 -0.368 2.123 -0.680 0.356 -0.388 -0.439 0.012
H17 -1.292 1.014 -1.617 -1.323 0.986 -1.617 0.502 0.324 -0.001 -0.012
H18 0.220 2.382 -3.198 0.201 2.305 -3.110 0.204 -2.122 2.008 0.168
H19 -1.039 -1.421 -1.161 -1.051 -1.492 -1.126 -0.404 -0.930 0.110 0.037
H20 0.516 -1.289 -1.947 0.445 -1.273 -2.038 0.366 0.042 -1.903 0.074
H21 1.706 -2.297 -0.150 1.756 -2.249 -0.186 7.482 1.138 0.324 0.209
H22 0.291 -2.421 0.820 0.279 -2.436 0.780 1.154 0.177 -1.674 0.025

Sum of the work: 2.362 eV. Energy above the relaxed shape: 2.283 eV

# CP(C)c1cc(-c2ccc(C#N)cc2)[nH]n1

atom x y z x0 y0 z0 Fx Fy Fz work
C1 -4.415 0.597 0.903 -4.415 0.597 0.903 0.129 -0.027 0.010 0.000
P2 -3.611 0.530 -0.748 -3.611 0.530 -0.748 0.102 0.195 -0.149 0.000
C3 -4.236 -1.105 -1.305 -4.236 -1.105 -1.305 0.071 -0.002 0.011 0.000
C4 -1.933 0.037 -0.233 -1.933 0.037 -0.233 -7.052 -4.010 2.464 0.000
C5 -0.757 0.395 -0.417 -0.721 0.655 -0.604 0.781 17.467 -13.467 3.544
C6 0.272 -0.057 0.044 0.272 -0.057 0.044 7.156 -5.569 5.063 0.000
C7 1.722 0.104 0.072 1.722 0.104 0.072 0.003 0.370 -0.317 0.000
C8 2.473 -0.301 1.180 2.473 -0.301 1.180 -0.181 -0.025 0.026 0.000
C9 3.850 -0.148 1.198 3.850 -0.148 1.198 0.034 -0.001 -0.008 0.000
C10 4.496 0.427 0.104 4.496 0.427 0.104 -0.027 0.020 -0.030 0.000
C11 5.920 0.596 0.121 5.920 0.596 0.121 0.031 0.004 0.003 0.000
N12 7.070 0.734 0.137 7.070 0.734 0.137 -0.027 -0.006 -0.003 0.000
C13 3.756 0.844 -1.006 3.756 0.844 -1.006 0.028 -0.032 0.026 0.000
C14 2.381 0.678 -1.019 2.381 0.678 -1.019 -0.052 -0.021 -0.003 0.000
N15 -0.375 -1.024 0.742 -0.375 -1.024 0.742 0.124 -2.802 2.246 0.000
N16 -1.706 -0.997 0.585 -1.706 -0.997 0.585 -0.514 -2.301 1.773 0.000
H17 -4.037 1.454 1.458 -4.037 1.454 1.458 -0.005 0.004 -0.001 0.000
H18 -4.225 -0.312 1.472 -4.225 -0.312 1.472 -0.010 -0.004 0.011 0.000
H19 -5.488 0.726 0.766 -5.488 0.726 0.766 -0.004 -0.005 -0.031 0.000
H20 -3.742 -1.387 -2.233 -3.742 -1.387 -2.233 -0.004 0.002 -0.001 0.000
H21 -5.306 -1.025 -1.500 -5.306 -1.025 -1.500 0.030 0.028 0.017 0.000
H22 -4.058 -1.874 -0.555 -4.058 -1.874 -0.555 -0.001 -0.022 0.014 0.000
H23 -0.599 1.520 -1.232 -0.599 1.520 -1.232 -0.379 -3.126 2.232 0.000
H24 1.978 -0.713 2.049 1.978 -0.713 2.049 0.000 -0.001 0.000 0.000
H25 4.425 -0.458 2.058 4.425 -0.458 2.058 -0.022 0.005 -0.017 0.000
H26 4.264 1.285 -1.851 4.264 1.285 -1.851 -0.002 0.005 -0.004 0.000
H27 1.811 0.980 -1.885 1.811 0.980 -1.885 -0.027 0.027 0.011 0.000
H28 0.036 -1.767 1.278 0.036 -1.767 1.278 -0.178 -0.171 0.122 0.000

Sum of the work: 3.544 eV. Energy above the relaxed shape: 3.790 eV